Conformers, calculated (isolated molecules, atoms numbered as in the SMILES, hydrogens last, from a machine-learned potential, ±0.4 kJ/mol):

C=C(C)CSSCS

conformer	shape	relative energy (kJ/mol)
1	C1-C2-C4-S5 -109°; C2-C4-S5-S6 65°; C4-S5-S6-C7 -91°; S5-S6-C7-S8 175°; S6-C7-S8-H18 -68°	0.0
2	C1-C2-C4-S5 112°; C2-C4-S5-S6 -66°; C4-S5-S6-C7 90°; S5-S6-C7-S8 63°; S6-C7-S8-H18 -61°	0.6
3	C1-C2-C4-S5 -110°; C2-C4-S5-S6 65°; C4-S5-S6-C7 97°; S5-S6-C7-S8 -61°; S6-C7-S8-H18 71°	3.3
4	C1-C2-C4-S5 -114°; C2-C4-S5-S6 57°; C4-S5-S6-C7 91°; S5-S6-C7-S8 -72°; S6-C7-S8-H18 -62°	3.3
5	C1-C2-C4-S5 109°; C2-C4-S5-S6 -67°; C4-S5-S6-C7 -87°; S5-S6-C7-S8 -176°; S6-C7-S8-H18 66°	5.3

CC(C)[C@@H](Br)CCCl

conformer	shape	relative energy (kJ/mol)
1	C1-C2-C4-Br5 -65°; C2-C4-C6-C7 169°; C4-C6-C7-Cl8 -63°	0.0
2	C1-C2-C4-Br5 165°; C2-C4-C6-C7 170°; C4-C6-C7-Cl8 -64°	2.0
3	C1-C2-C4-Br5 63°; C2-C4-C6-C7 177°; C4-C6-C7-Cl8 -62°	3.7
4	C1-C2-C4-Br5 -65°; C2-C4-C6-C7 168°; C4-C6-C7-Cl8 -177°	3.9
5	C1-C2-C4-Br5 -65°; C2-C4-C6-C7 55°; C4-C6-C7-Cl8 59°	4.0

CP(C)/C=C/C=C\C1CC1

conformer	shape	relative energy (kJ/mol)
1	C1-P2-C4-C5 -127°; C4-C5-C6-C7 -178°; C6-C7-C8-C9 -145°	0.0
2	C1-P2-C4-C5 129°; C4-C5-C6-C7 179°; C6-C7-C8-C9 -36°	13.2
3	C1-P2-C4-C5 -176°; C4-C5-C6-C7 -178°; C6-C7-C8-C9 76°	15.0
4	C1-P2-C4-C5 127°; C4-C5-C6-C7 32°; C6-C7-C8-C9 51°	19.2
5	C1-P2-C4-C5 53°; C4-C5-C6-C7 178°; C6-C7-C8-C9 145°	20.1

CP(C)/C=C\C=C\C1CC1

conformer	shape	relative energy (kJ/mol)
1	C1-P2-C4-C5 -131°; C4-C5-C6-C7 -180°; C6-C7-C8-C9 87°	0.0
2	C1-P2-C4-C5 -127°; C4-C5-C6-C7 178°; C6-C7-C8-C9 63°	0.7
3	C1-P2-C4-C5 -129°; C4-C5-C6-C7 180°; C6-C7-C8-C9 34°	0.9
4	C1-P2-C4-C5 52°; C4-C5-C6-C7 180°; C6-C7-C8-C9 -146°	13.6

C=C[C@@H](Br)OC/C=C/c1ccc(C)cc1

conformer	shape	relative energy (kJ/mol)
1	C1-C2-C3-Br4 -122°; C2-C3-O5-C6 172°; C3-O5-C6-C7 -60°; O5-C6-C7-C8 115°; C7-C8-C9-C10 -6°	0.0
2	C1-C2-C3-Br4 108°; C2-C3-O5-C6 174°; C3-O5-C6-C7 -61°; O5-C6-C7-C8 114°; C7-C8-C9-C10 -16°	0.8
3	C1-C2-C3-Br4 109°; C2-C3-O5-C6 166°; C3-O5-C6-C7 -78°; O5-C6-C7-C8 -8°; C7-C8-C9-C10 13°	6.2
4	C1-C2-C3-Br4 -122°; C2-C3-O5-C6 169°; C3-O5-C6-C7 -176°; O5-C6-C7-C8 -1°; C7-C8-C9-C10 -9°	7.0

C=CCCC(=O)/C=C(\O)C1CCC1

conformer	shape	relative energy (kJ/mol)
1	C1-C2-C3-C4 117°; C2-C3-C4-C5 68°; C3-C4-C5-O6 14°; C4-C5-C7-C8 -178°; C7-C8-O9-H22 0°; hydrogen bond O9-H···O6 1.65 Å	0.0
2	C1-C2-C3-C4 114°; C2-C3-C4-C5 68°; C3-C4-C5-O6 12°; C4-C5-C7-C8 -180°; C7-C8-O9-H22 0°; hydrogen bond O9-H···O6 1.66 Å	2.7
3	C1-C2-C3-C4 119°; C2-C3-C4-C5 178°; C3-C4-C5-O6 2°; C4-C5-C7-C8 -179°; C7-C8-O9-H22 0°; hydrogen bond O9-H···O6 1.66 Å	3.3
4	C1-C2-C3-C4 117°; C2-C3-C4-C5 176°; C3-C4-C5-O6 -11°; C4-C5-C7-C8 179°; C7-C8-O9-H22 0°; hydrogen bond O9-H···O6 1.66 Å	3.3
5	C1-C2-C3-C4 1°; C2-C3-C4-C5 179°; C3-C4-C5-O6 -2°; C4-C5-C7-C8 180°; C7-C8-O9-H22 0°; hydrogen bond O9-H···O6 1.65 Å	5.2